Reaction enthalpies from bond strengths, computed (gas phase, 298.15 K, bond dissociation enthalpies in kcal/mol, machine-learned potential, ±0.5 kcal/mol)

FC(F)(F)c1c[nH]c(Br)n1 + O → Oc1c[nH]c(Br)n1 + FC(F)F
Broken: C-C in FC(F)(F)c1c[nH]c(Br)n1 115.2, O-H in O 118.6
Formed: C-O in Oc1c[nH]c(Br)n1 117.3, C-H in FC(F)F 106.6
ΔH = 233.8 - 223.9 = 9.9 kcal/mol

COC(O)CC(C)=O + Cl → CC(=O)CCl + COCO
Broken: C-C in COC(O)CC(C)=O 85.6, Cl-H in Cl 103.0
Formed: C-Cl in CC(=O)CCl 76.2, C-H in COCO 96.2
ΔH = 188.6 - 172.4 = 16.2 kcal/mol

Clc1ccnc(C2CC2)c1 + OO → O + Oc1cnc(C2CC2)cc1Cl
Broken: H-C in Clc1ccnc(C2CC2)c1 115.6, O-O in OO 50.1
Formed: H-O in O 118.6, C-O in Oc1cnc(C2CC2)cc1Cl 110.4
ΔH = 165.7 - 229.0 = -63.3 kcal/mol

O=[N+]([O-])C1CCC(c2ccccc2)CC1[N+](=O)[O-] + O → Oc1ccccc1 + O=[N+]([O-])C1CCCCC1[N+](=O)[O-]
Broken: C-C in O=[N+]([O-])C1CCC(c2ccccc2)CC1[N+](=O)[O-] 102.2, O-H in O 118.6
Formed: C-O in Oc1ccccc1 111.3, C-H in O=[N+]([O-])C1CCCCC1[N+](=O)[O-] 99.8
ΔH = 220.8 - 211.1 = 9.7 kcal/mol